Calculated bond strengths (isolated molecules, 298.15 K, ±0.03 eV)

CCCNS(=O)(=O)c1cccc(Cl)c1:

bond	radicals formed	bond dissociation enthalpy (eV)
N-S	CCC[NH] + O=[S](=O)c1cccc(Cl)c1	3.249
C-S	CCCN[S](=O)=O + Clc1c[c]ccc1	3.659
C-C	[CH2]C (ethyl radical) + [CH2]NS(=O)(=O)c1cccc(Cl)c1	3.687
C-C	[CH3] (methyl radical) + [CH2]CNS(=O)(=O)c1cccc(Cl)c1	3.917
C-N	[CH2]CC + [NH]S(=O)(=O)c1cccc(Cl)c1	3.918
C-H	CC[CH]NS(=O)(=O)c1cccc(Cl)c1 + [H] (hydrogen atom)	4.111
C-Cl	CCCNS(=O)(=O)c1c[c]ccc1 + [Cl] (chlorine atom)	4.184
C-H	C[CH]CNS(=O)(=O)c1cccc(Cl)c1 + [H] (hydrogen atom)	4.302
N-H	CCC[N]S(=O)(=O)c1cccc(Cl)c1 + [H] (hydrogen atom)	4.371
C-H	[CH2]CCNS(=O)(=O)c1cccc(Cl)c1 + [H] (hydrogen atom)	4.408
C-H	CCCNS(=O)(=O)c1c[c]cc(Cl)c1 + [H] (hydrogen atom)	4.913
C-H	CCCNS(=O)(=O)c1cc[c]c(Cl)c1 + [H] (hydrogen atom)	4.980
C-H	CCCNS(=O)(=O)c1[c]ccc(Cl)c1 + [H] (hydrogen atom)	4.987
C-H	CCCNS(=O)(=O)c1[c]c(Cl)ccc1 + [H] (hydrogen atom)	5.026

CCCNS(=O)(=O)c1cccc(O)c1:

bond	radicals formed	bond dissociation enthalpy (eV)
N-S	CCC[NH] + O=[S](=O)c1cccc(O)c1	3.229
C-C	[CH2]C (ethyl radical) + [CH2]NS(=O)(=O)c1cccc(O)c1	3.686
C-S	CCCN[S](=O)=O + Oc1c[c]ccc1	3.694
O-H	CCCNS(=O)(=O)c1cccc([O])c1 + [H] (hydrogen atom)	3.886
C-C	[CH3] (methyl radical) + [CH2]CNS(=O)(=O)c1cccc(O)c1	3.914
C-N	[CH2]CC + [NH]S(=O)(=O)c1cccc(O)c1	4.005
C-H	CC[CH]NS(=O)(=O)c1cccc(O)c1 + [H] (hydrogen atom)	4.104
C-H	C[CH]CNS(=O)(=O)c1cccc(O)c1 + [H] (hydrogen atom)	4.302
N-H	CCC[N]S(=O)(=O)c1cccc(O)c1 + [H] (hydrogen atom)	4.363
C-H	[CH2]CCNS(=O)(=O)c1cccc(O)c1 + [H] (hydrogen atom)	4.408
C-O	CCCNS(=O)(=O)c1c[c]ccc1 + [OH] (hydroxyl radical)	4.855
C-H	CCCNS(=O)(=O)c1c[c]cc(O)c1 + [H] (hydrogen atom)	4.906
C-H	CCCNS(=O)(=O)c1cc[c]c(O)c1 + [H] (hydrogen atom)	4.945
C-H	CCCNS(=O)(=O)c1[c]c(O)ccc1 + [H] (hydrogen atom)	4.990
C-H	CCCNS(=O)(=O)c1[c]ccc(O)c1 + [H] (hydrogen atom)	4.994